Tautomeric equilibria (computed, gas phase, 298.15 K, ±3 kJ/mol)

tautomer A: tautomer B | ΔH (A to B) (kJ/mol) | ΔG (A to B) (kJ/mol) | B at equilibrium (%)
- N#CCC(N)C=CO: N#CCC(N)CC=O | -20 | -23 | >99
- N#Cc1ccc(C(N)CC=C(O)O)cc1: N#Cc1ccc(C(N)CCC(=O)O)cc1 | -87 | -90 | >99
- N#Cc1ccc(CC(N)=C(N)O)cc1: N#Cc1ccc(CC(N)C(N)=O)cc1 | -105 | -102 | >99
- N#Cc1ccc(C=C(N)C(N)O)cc1: N#Cc1ccc(CC(N)C(N)=O)cc1 | -91 | -90 | >99
- N#Cc1ccc(CC(N)C(=N)O)cc1: N#Cc1ccc(CC(N)C(N)=O)cc1 | -55 | -55 | >99
- N#Cc1ccc(CC(=N)C(N)O)cc1: N#Cc1ccc(CC(N)C(N)=O)cc1 | -85 | -84 | >99